Calculated isomers of C18H19ClN2O3 (isolated molecules, 298.15 K, ±1.4 kJ/mol)

| isomer | relative enthalpy (kJ/mol) |
| --- | --- |
| O=C(O)c1coc(/C=N\c2ccncc2[C@H](Cl)C2CCCCC2)c1 | 2.7 |
| O=C(O)c1coc(/C=N/c2ccncc2[C@H](Cl)C2CCCCC2)c1 | 0.0 |